Isomers (computed, gas phase, 298.15 K)

C9H14O3 (±0.9 kJ/mol)

| isomer | enthalpy above the lowest of these (kJ/mol) |
| --- | --- |
| CC(=O)[C@H]1CC[C@H](C(=O)O)CC1 | 0 |
| CC(=O)[C@H]1CC[C@@H](C(=O)O)CC1 | 2 |

C5H10S (±0.7 kJ/mol)

| isomer | enthalpy above the lowest of these (kJ/mol) |
| --- | --- |
| CS[C@@H]1C[C@H]1C | 0 |
| CS[C@@H]1C[C@@H]1C | 3 |

C6H12OS (±0.8 kJ/mol)

| isomer | enthalpy above the lowest of these (kJ/mol) |
| --- | --- |
| CC/C=C\OCSC | 0 |
| CC/C=C/OCSC | 1 |

C4H9FO3S (±1.7 kJ/mol)

| isomer | enthalpy above the lowest of these (kJ/mol) |
| --- | --- |
| CO[C@@H](F)CS(C)(=O)=O | 0 |
| C[S@@](=O)COCOCF | 99 |

C6H5N3O2S (±2 kJ/mol)

| isomer | enthalpy above the lowest of these (kJ/mol) |
| --- | --- |
| NC(=O)c1cc(C=O)nc(S)n1 | 0 |
| CS(=O)(=O)c1ccnc(C#N)n1 | 152 |
| CS(=O)(=O)c1cnc(C#N)nc1 | 154 |
| CS(=O)(=O)c1ncc(C#N)cn1 | 156 |
| CS(=O)(=O)c1nccc(C#N)n1 | 160 |
| CS(=O)(=O)c1cnc(C#N)cn1 | 167 |

C18H16N2O2S2 (±4 kJ/mol)

| isomer | enthalpy above the lowest of these (kJ/mol) |
| --- | --- |
| COC(=O)c1ncsc1Cc1cncc(CSc2ccccc2)c1 | 0 |
| C#Cc1nscc1O[C@@H]1CNc2ccsc2[C@@H](Cc2ccco2)C1 | 314 |